## Bonds broken and formed (computed, gas phase, 298.15 K, bond dissociation enthalpies in kJ/mol, ±2 kJ/mol)

CCc1cocn1 + F → CF + Cc1cocn1; broken C-C in CCc1cocn1 331.1, F-H in F 570.3; formed C-F in CF 461.5, C-H in Cc1cocn1 382.1; ΔH 901.4 - 843.6 = 57.8 kJ/mol

CCc1nc(-c2ccccc2)co1 + [H][H] → Cc1nc(-c2ccccc2)co1 + C; broken C-C in CCc1nc(-c2ccccc2)co1 325.6, H-H in [H][H] 435.4; formed C-H in Cc1nc(-c2ccccc2)co1 377.8, C-H in C 438.0; ΔH 761.0 - 815.8 = -54.8 kJ/mol

CCc1nc(C(C)=O)co1 + Br → CC(=O)c1coc(CCBr)n1 + [H][H]; broken C-H in CCc1nc(C(C)=O)co1 427.6, Br-H in Br 364.7; formed C-Br in CC(=O)c1coc(CCBr)n1 294.6, H-H in [H][H] 435.4; ΔH 792.3 - 730.0 = 62.3 kJ/mol